**Bond dissociation enthalpies of NC(CBr)CCc1ccccc1 (computed, gas phase, 298.15 K, ±0.5 kcal/mol)**

bond,radicals formed,bond dissociation enthalpy (kcal/mol)
C-N,[NH2] + BrC[CH]CCc1ccccc1,83.8
C-C,N[CH]CCc1ccccc1 + [CH2]Br,83.5
C-Br,[CH2]C(N)CCc1ccccc1 + [Br],71.9
C-C,N[CH]CBr + [CH2]Cc1ccccc1,77.7
C-C,[CH2]C(N)CBr + [CH2]c1ccccc1,77.9
C-C,[CH2]CC(N)CBr + [c]1ccccc1,102.4
N-H,[NH]C(CBr)CCc1ccccc1 + [H],100.3
C-H,N[C](CBr)CCc1ccccc1 + [H],83.6
C-H,NC([CH]Br)CCc1ccccc1 + [H],98.6
C-H,NC([CH]Cc1ccccc1)CBr + [H],98.5
C-H,NC(CBr)C[CH]c1ccccc1 + [H],87.3
C-H,NC(CBr)CCc1[c]cccc1 + [H],111.6
C-H,NC(CBr)CCc1c[c]ccc1 + [H],112.3
C-H,NC(CBr)CCc1cc[c]cc1 + [H],112.8